# Electron affinities of radicals, computed (isolated molecules, 298.15 K, machine-learned potential, ±0.5 kcal/mol)

| radical | anion | electron affinity (kcal/mol) |
| --- | --- | --- |
| [NH]c1c(N)noc1F | [NH-]c1c(N)noc1F | 37.2 |
| C=CC1CCC(C[O])C1 | C=CC1CCC(C[O-])C1 | 47.0 |
| [NH]c1noc(F)c1N | [NH-]c1noc(F)c1N | 52.9 |